**Reaction enthalpies from bond strengths, computed (isolated molecules, 298.15 K, bond dissociation enthalpies in kJ/mol, from a machine-learned potential, ±2 kJ/mol)**

C=COC(=O)CCOC + water, O → C=COO + COCCC=O
Broken: O-C in C=COC(=O)CCOC 320.6, O-H in water, O 496.4
Formed: O-O in C=COO 91.3, C-H in COCCC=O 374.8
ΔH = 817.0 - 466.1 = 350.9 kJ/mol

NCc1cncnn1 + water, O → Oc1cncnn1 + methylamine, CN
Broken: C-C in NCc1cncnn1 394.7, O-H in water, O 496.4
Formed: C-O in Oc1cncnn1 481.5, C-H in methylamine, CN 387.8
ΔH = 891.1 - 869.3 = 21.8 kJ/mol

C=CCCC(O)C=C + bromine, BrBr → C=CC(O)Br + C=CCCBr
Broken: C-C in C=CCCC(O)C=C 300.4, Br-Br in bromine, BrBr 192.5
Formed: C-Br in C=CC(O)Br 223.4, C-Br in C=CCCBr 298.0
ΔH = 492.9 - 521.4 = -28.5 kJ/mol